## Computed conformers (gas phase, atoms numbered as in the SMILES, hydrogens last, machine-learned potential, ±0.4 kJ/mol)

### CS(=O)(=O)[C@]1(C(=O)O)CCC[C@@H]1CS[C@H]1CCc2occc21

conformer: shape | energy above the lowest (kJ/mol)
1: C1-S2-C5-C6 72°; S2-C5-C6-O7 -74°; C5-C6-O8-H26 -179°; C11-C12-C13-S14 60°; C12-C13-S14-C15 79° | 0.0
2: C1-S2-C5-C6 78°; S2-C5-C6-O7 115°; C5-C6-O8-H26 179°; C11-C12-C13-S14 66°; C12-C13-S14-C15 -164° | 3.5
3: C1-S2-C5-C6 66°; S2-C5-C6-O7 -81°; C5-C6-O8-H26 -176°; C11-C12-C13-S14 64°; C12-C13-S14-C15 173° | 4.6
4: C1-S2-C5-C6 -48°; S2-C5-C6-O7 71°; C5-C6-O8-H26 180°; C11-C12-C13-S14 66°; C12-C13-S14-C15 -85° | 6.1
5: C1-S2-C5-C6 72°; S2-C5-C6-O7 -71°; C5-C6-O8-H26 -179°; C11-C12-C13-S14 64°; C12-C13-S14-C15 72° | 8.2

### CS(=O)(=O)[C@]1(C(=O)O)CCCc2ccccc21

1: C1-S2-C5-C6 -61°; S2-C5-C6-O7 31°; C5-C6-O8-H21 -177° | 0.0
2: C1-S2-C5-C6 65°; S2-C5-C6-O7 -146°; C5-C6-O8-H21 -8°; hydrogen bond O8-H···O3 1.76 Å | 1.2
3: C1-S2-C5-C6 -174°; S2-C5-C6-O7 139°; C5-C6-O8-H21 8°; hydrogen bond O8-H···O4 1.91 Å | 2.9
4: C1-S2-C5-C6 79°; S2-C5-C6-O7 123°; C5-C6-O8-H21 180° | 5.7

### CS(=O)(=O)[C@]1([C@@H](CCO)Nc2nccc3onnc23)CNCOC1

1: C1-S2-C5-C6 -164°; S2-C5-C6-C7 -53°; C5-C6-C7-C8 -168°; C6-C7-C8-O9 58°; C7-C8-O9-H33 -80°; hydrogen bond O9-H···N12 2.02 Å; hydrogen bond N10-H···O3 2.11 Å | 0.0
2: C1-S2-C5-C6 164°; S2-C5-C6-C7 54°; C5-C6-C7-C8 -180°; C6-C7-C8-O9 62°; C7-C8-O9-H33 -77°; hydrogen bond O9-H···N12 1.98 Å; hydrogen bond N10-H···O23 2.00 Å | 12.1
3: C1-S2-C5-C6 -83°; S2-C5-C6-C7 55°; C5-C6-C7-C8 177°; C6-C7-C8-O9 -179°; C7-C8-O9-H33 -179°; hydrogen bond N10-H···O23 2.02 Å | 20.4
4: C1-S2-C5-C6 163°; S2-C5-C6-C7 57°; C5-C6-C7-C8 -90°; C6-C7-C8-O9 -43°; C7-C8-O9-H33 89°; S2 on C5 axial; C6 on C5 equatorial; hydrogen bond O9-H···O3 2.11 Å | 22.4
5: C1-S2-C5-C6 56°; S2-C5-C6-C7 85°; C5-C6-C7-C8 -142°; C6-C7-C8-O9 57°; C7-C8-O9-H33 47°; S2 on C5 axial; C6 on C5 equatorial; hydrogen bond O9-H···O3 2.29 Å; hydrogen bond N21-H···O4 2.22 Å | 23.7

### CS(=O)(=O)[C@]1(C(F)(F)F)CC[C@H](N)[C@H]1C#N

1: C1-S2-C5-C6 -67°; S2-C5-C6-F7 -68°; C11-C12-N13-H25 179° | 0.0
2: C1-S2-C5-C6 -69°; S2-C5-C6-F7 53°; C11-C12-N13-H25 57° | 1.8
3: C1-S2-C5-C6 -68°; S2-C5-C6-F7 173°; C11-C12-N13-H25 -37° | 5.1
4: C1-S2-C5-C6 48°; S2-C5-C6-F7 169°; C11-C12-N13-H25 61° | 7.6

### CS(=O)(=O)[C@]1(C(F)(F)F)CC[C@H](N)[C@@H]1C#N

1: C1-S2-C5-C6 -42°; S2-C5-C6-F7 71°; C11-C12-N13-H25 -64°; hydrogen bond N13-H···O3 2.22 Å | 0.0
2: C1-S2-C5-C6 69°; S2-C5-C6-F7 -55°; C11-C12-N13-H25 -71°; hydrogen bond N13-H···O4 2.15 Å | 10.1
3: C1-S2-C5-C6 -46°; S2-C5-C6-F7 -47°; C11-C12-N13-H25 86° | 11.9
4: C1-S2-C5-C6 49°; S2-C5-C6-F7 171°; C11-C12-N13-H25 -65° | 17.0

### CS(=O)(=O)[C@]1(C(F)(F)F)CC[C@@H](N)[C@@H]1C#N

1: C1-S2-C5-C6 -47°; S2-C5-C6-F7 -169°; C11-C12-N13-H25 63° | 0.0
2: C1-S2-C5-C6 -47°; S2-C5-C6-F7 -169°; C11-C12-N13-H25 -59° | 0.1
3: C1-S2-C5-C6 -42°; S2-C5-C6-F7 -171°; C11-C12-N13-H25 -177° | 6.9
4: C1-S2-C5-C6 -43°; S2-C5-C6-F7 -172°; C11-C12-N13-H25 -78° | 10.9